Computed isomers of C5H7NO2 (isolated molecules, 298.15 K, from a machine-learned potential, ±1.5 kJ/mol)

isomer	enthalpy above the lowest of these (kJ/mol)
CCc1coc(O)n1	0.0
C=C(N)/C=C/C(=O)O	1.4
NC(=O)/C=C\C=C/O	16.4
OCCc1cnco1	39.8
CC1(C#N)OCCO1	70.5
C=C[C@H]1CN1C(=O)O	87.8
CC(=O)N[C@H]1CC1=O	115.5
Cc1cc(CO)on1	124.1
CC(=O)C1=NOCC1	144.4
COCc1ccno1	186.0
C#CCCC(=O)NO	256.1
C=CC/C=C/[N+](=O)[O-]	352.4